## Proton affinities, computed (isolated molecules, 298.15 K, ±0.02 eV)

### O=[N+]([O-])Cn1cccn1

ion formed	atom	proton affinity (eV)
O=[N+]([O-])Cn1ccc[nH+]1	N	8.995

### O=[N+]([O-])c1cc(O)cs1

ion formed	atom	proton affinity (eV)
O=[N+]([O-])c1cc([OH2+])cs1	O	7.130